# Calculated proton affinities (gas phase, 298.15 K, machine-learned potential, ±2 kJ/mol)

## CC(C)CO[SiH2]CCO

ion formed            atom  proton affinity (kJ/mol)
CC(C)C[OH+][SiH2]CCO  O     889.2

## CC(O)CC[N+](=O)[O-]

ion formed                atom  proton affinity (kJ/mol)
CC([OH2+])CC[N+](=O)[O-]  O     836.2

## C#Cc1nc(C(F)(F)F)cs1

ion formed                atom  proton affinity (kJ/mol)
C#Cc1[nH+]c(C(F)(F)F)cs1  N     865.7